# Acidities (computed, gas phase, 298.15 K, from a machine-learned potential, ±0.4 kcal/mol)

## N#CCC(O)CCO

ion formed,atom,deprotonation enthalpy (kcal/mol)
N#CCC([O-])CCO,O,349.1
N#C[CH-]C(O)CCO,C,358.4

## N#CCC(O)CCl

ion formed,atom,deprotonation enthalpy (kcal/mol)
N#CCC([O-])CCl,O,352.4
N#C[CH-]C(O)CCl,C,360.4

## N#CCC(O)CF

ion formed,atom,deprotonation enthalpy (kcal/mol)
N#CCC([O-])CF,O,355.2
N#C[CH-]C(O)CF,C,361.3